# Computed electron affinities of radicals (isolated molecules, 298.15 K, ±0.5 kcal/mol)

radical: anion | electron affinity (kcal/mol)
C1C[N]C2CNCC2C1: C1C[N-]C2CNCC2C1 | 25.8
C1CNC2C[N]CC2C1: C1CNC2C[N-]CC2C1 | 17.6
[C]#CCC(O)CCl: [C-]#CCC(O)CCl | 80.5
C#CCC([O])CCl: C#CCC([O-])CCl | 61.5
CCCC[S]: CCCC[S-] | 46.3
[C]#CCc1ncccn1: [C-]#CCc1ncccn1 | 68.2
[CH2]C(=O)NCS(C)(=O)=O: [CH2-]C(=O)NCS(C)(=O)=O | 53.0
CC(=O)[N]CS(C)(=O)=O: CC(=O)[N-]CS(C)(=O)=O | 80.7
CC(=O)N[CH]S(C)(=O)=O: CC(=O)N[CH-]S(C)(=O)=O | 48.2
[CH2]S(=O)(=O)CNC(C)=O: [CH2-]S(=O)(=O)CNC(C)=O | 58.8
[S]N1CCNCC1: [S-]N1CCNCC1 | 32.2
SN1CC[N]CC1: SN1CC[N-]CC1 | 22.9